Distorted molecules: calculated positions (Å) and forces (eV/Å, ±0.009); atoms in the order of the SMILES, hydrogens last

**NC[C@H]1N[C@H]1CF**

Energy above the relaxed shape: 0.207 eV

N1: at (1.684, 0.003, -1.326); force (-0.655, 1.001, 0.152)
C2: at (1.092, -0.843, -0.297); force (-0.758, -0.553, -1.921)
C3: at (-0.418, -0.796, -0.440); force (1.803, -0.232, -0.565)
N4: at (-1.192, -1.099, 0.717); force (-1.115, -1.285, 1.225)
C5: at (-1.221, 0.232, 0.179); force (-1.348, 1.797, -0.005)
C6: at (-0.644, 1.300, 1.037); force (-0.952, 0.138, 1.150)
F7: at (-0.062, 2.269, 0.271); force (0.487, 0.572, -0.532)
H8: at (2.684, -0.052, -1.343); force (0.363, -0.171, 0.104)
H9: at (1.452, 0.982, -1.106); force (0.173, -0.602, -0.260)
H10: at (1.362, -0.616, 0.680); force (0.499, 0.558, 1.909)
H11: at (1.409, -1.863, -0.482); force (0.057, -0.261, -0.023)
H12: at (-0.758, -1.142, -1.378); force (-0.322, -0.333, -0.886)
H13: at (-2.065, -1.585, 0.491); force (0.591, 0.159, 0.104)
H14: at (-2.141, 0.538, -0.330); force (0.360, -0.138, -0.019)
H15: at (0.070, 0.886, 1.721); force (0.677, -0.259, 0.169)
H16: at (-1.392, 1.806, 1.687); force (0.140, -0.392, -0.602)

**COP(OC)OCCCO**

Energy above the relaxed shape: 8.597 eV

C1: at (-1.320, 1.942, -0.890); force (5.486, -3.441, -5.575)
O2: at (-1.580, 0.608, -0.574); force (1.691, -3.005, 0.059)
P3: at (-0.499, -0.560, -1.509); force (-4.668, -1.061, 3.365)
O4: at (-1.280, -1.957, -0.698); force (1.695, 3.360, -1.023)
C5: at (-2.597, -2.206, -1.025); force (5.026, -0.899, -7.942)
O6: at (0.753, -0.754, -0.642); force (2.654, 1.571, 2.521)
C7: at (0.870, -0.913, 0.894); force (-2.303, -6.066, -1.552)
C8: at (2.101, -0.513, 1.479); force (-4.421, 5.162, -12.123)
C9: at (1.979, 1.400, 1.375); force (4.513, -1.450, -3.334)
O10: at (2.569, 1.878, -0.044); force (-3.546, -2.625, 1.365)
H11: at (-0.218, 2.228, -0.673); force (-2.224, 0.449, 0.599)
H12: at (-2.156, 2.467, -0.758); force (-2.602, 2.760, 1.205)
H13: at (-1.209, 1.782, -2.099); force (-0.299, 1.619, 2.018)
H14: at (-3.319, -1.668, -0.728); force (-4.727, 4.343, 2.901)
H15: at (-2.648, -3.176, -0.824); force (-1.292, -4.091, 0.587)
H16: at (-2.690, -2.059, -2.379); force (-0.048, -0.672, 3.555)
H17: at (-0.042, -0.529, 1.448); force (0.970, -0.618, -1.200)
H18: at (0.917, -2.247, 0.848); force (-0.742, 3.817, 0.612)
H19: at (2.131, -0.359, 2.326); force (-0.030, 1.100, 15.343)
H20: at (2.965, -0.668, 1.093); force (5.218, -1.513, -2.875)
H21: at (2.863, 1.841, 1.875); force (-1.427, -0.374, 1.022)
H22: at (0.965, 1.708, 1.486); force (-0.462, 0.368, 0.408)
H23: at (1.939, 1.284, -0.557); force (1.538, 1.268, 0.063)

**C/N=C(/Cc1ccco1)c1ccncc1**

Energy above the relaxed shape: 0.397 eV

C1: at (-0.290, -1.189, 3.092); force (-0.163, -0.804, -0.723)
N2: at (-0.191, -1.848, 1.781); force (0.063, 0.912, -0.600)
C3: at (-0.368, -1.151, 0.715); force (0.110, -0.178, 0.623)
C4: at (-0.235, -1.832, -0.629); force (0.639, -1.015, 1.013)
C5: at (0.676, -1.167, -1.540); force (1.998, 1.462, -0.505)
C6: at (0.582, -0.470, -2.700); force (1.259, -0.412, 0.511)
C7: at (1.888, 0.048, -3.045); force (-1.061, -0.705, 0.779)
C8: at (2.670, -0.339, -2.029); force (1.869, 0.100, 0.823)
O9: at (1.987, -1.045, -1.103); force (-0.259, -0.448, 0.360)
C10: at (-0.727, 0.317, 0.644); force (-0.129, -1.371, 0.288)
C11: at (-2.062, 0.703, 0.595); force (1.086, 2.120, -0.126)
C12: at (-2.288, 2.116, 0.522); force (-1.340, -2.231, -0.100)
N13: at (-1.372, 3.045, 0.494); force (1.374, 0.285, 0.202)
C14: at (-0.090, 2.619, 0.571); force (0.608, 0.175, -0.378)
C15: at (0.284, 1.264, 0.621); force (0.461, 1.311, 0.198)
H16: at (-1.025, -1.768, 3.642); force (0.032, 0.074, 0.324)
H17: at (0.677, -1.282, 3.570); force (0.089, -0.040, 0.187)
H18: at (-0.586, -0.155, 3.056); force (-0.127, 0.483, -0.017)
H19: at (0.080, -2.877, -0.468); force (-0.184, 0.371, 0.087)
H20: at (-1.180, -1.832, -1.084); force (-1.462, -0.118, -0.701)
H21: at (-0.279, -0.435, -3.254); force (-1.788, 0.324, -1.267)
H22: at (2.205, 0.578, -3.893); force (0.089, 0.543, -0.813)
H23: at (3.752, -0.186, -1.804); force (-1.272, -0.199, -0.295)
H24: at (-2.871, 0.008, 0.589); force (-0.336, -0.288, 0.054)
H25: at (-3.322, 2.426, 0.454); force (-0.058, 0.277, 0.040)
H26: at (0.681, 3.422, 0.525); force (-0.666, -0.775, 0.137)
H27: at (1.351, 0.982, 0.675); force (-0.831, 0.144, -0.099)

**CC(=O)N/N=C\C=C\[Si](C)(C)C**

Energy above the relaxed shape: 0.805 eV

C1: at (-1.777, -1.161, -4.924); force (0.001, 0.018, 0.023)
C2: at (-2.161, -0.258, -3.787); force (-0.013, -0.025, -0.057)
O3: at (-3.126, 0.480, -3.797); force (0.006, 0.003, 0.012)
N4: at (-1.352, -0.294, -2.675); force (0.027, -0.007, 0.023)
N5: at (-0.259, -1.093, -2.619); force (-0.025, 0.006, -0.004)
C6: at (0.453, -1.092, -1.545); force (0.020, 0.017, 0.015)
C7: at (0.253, -0.335, -0.318); force (-0.001, 0.001, -0.022)
C8: at (1.092, -0.435, 0.729); force (-0.035, -0.093, 0.126)
Si9: at (0.899, 0.496, 2.338); force (0.578, 1.000, -0.675)
C10: at (-0.626, 1.567, 2.237); force (-0.040, -0.115, 0.117)
C11: at (0.913, -0.619, 3.750); force (-4.970, -3.174, -1.171)
C12: at (2.416, 1.549, 2.610); force (0.014, 0.284, -0.314)
H13: at (-2.502, -1.024, -5.718); force (-0.002, 0.004, -0.005)
H14: at (-1.763, -2.196, -4.594); force (0.000, -0.015, 0.000)
H15: at (-0.775, -0.925, -5.276); force (-0.001, 0.006, 0.000)
H16: at (-1.622, 0.314, -1.916); force (-0.002, 0.008, 0.005)
H17: at (1.310, -1.754, -1.578); force (-0.003, 0.002, -0.003)
H18: at (-0.602, 0.329, -0.241); force (-0.016, 0.000, 0.009)
H19: at (1.937, -1.113, 0.607); force (0.009, -0.003, -0.004)
H20: at (-1.525, 0.971, 2.070); force (-0.019, 0.013, 0.001)
H21: at (-0.550, 2.302, 1.435); force (0.039, -0.033, 0.002)
H22: at (-0.763, 2.114, 3.172); force (0.000, -0.005, -0.017)
H23: at (0.650, -0.239, 4.688); force (0.228, 0.847, 1.531)
H24: at (1.604, -1.402, 3.768); force (1.549, -0.774, 0.240)
H25: at (-0.150, -1.368, 3.591); force (2.604, 1.996, 0.189)
H26: at (3.321, 0.941, 2.626); force (-0.023, -0.032, -0.006)
H27: at (2.527, 2.294, 1.824); force (0.106, 0.091, -0.005)
H28: at (2.354, 2.073, 3.566); force (-0.031, -0.021, -0.011)

**CC(=O)C[C@H](O)/C=C/[S@](C)=O**

Energy above the relaxed shape: 0.248 eV

C1: at (-3.009, 2.547, -0.368); force (-0.955, -0.676, -0.646)
C2: at (-2.222, 1.687, 0.558); force (1.283, 0.109, -1.012)
O3: at (-2.271, 1.810, 1.752); force (-0.312, -0.036, 1.057)
C4: at (-1.224, 0.719, -0.093); force (0.071, 0.762, 1.353)
C5: at (-0.639, -0.242, 0.937); force (1.258, 0.323, -1.302)
O6: at (0.142, 0.442, 1.884); force (-0.068, 0.019, 0.236)
C7: at (0.245, -1.207, 0.200); force (-0.183, 0.037, 0.655)
C8: at (1.508, -1.426, 0.500); force (1.364, 0.239, 0.596)
S9: at (2.450, -2.659, -0.379); force (-1.443, -0.398, -0.247)
C10: at (3.623, -1.534, -1.040); force (1.772, -0.070, -1.451)
O11: at (1.588, -3.130, -1.518); force (0.646, 0.296, 0.668)
H12: at (-3.718, 1.860, -0.903); force (0.473, 0.718, 0.309)
H13: at (-2.360, 2.991, -1.130); force (-0.130, -0.030, 0.179)
H14: at (-3.571, 3.294, 0.187); force (0.090, -0.019, -0.129)
H15: at (-0.392, 1.285, -0.530); force (-0.260, 0.052, 0.014)
H16: at (-1.711, 0.188, -0.864); force (-0.540, -0.630, -1.041)
H17: at (-1.421, -0.805, 1.383); force (-0.887, -0.480, 0.671)
H18: at (-0.466, 1.027, 2.349); force (-0.016, -0.003, 0.006)
H19: at (-0.159, -1.811, -0.580); force (-0.506, -0.274, -0.549)
H20: at (2.074, -0.897, 1.283); force (-0.471, -0.285, -0.346)
H21: at (4.228, -1.040, -0.264); force (-0.440, -0.139, -0.169)
H22: at (4.327, -2.162, -1.662); force (-0.672, 0.572, 0.695)
H23: at (3.157, -0.825, -1.737); force (-0.075, -0.089, 0.452)

**N[C@](O)(CB(O)O)CC(=O)O**

Energy above the relaxed shape: 0.958 eV

N1: at (0.732, -0.824, 1.614); force (-0.049, -0.059, 0.015)
C2: at (-0.049, -0.276, 0.543); force (-0.003, 0.396, 0.056)
O3: at (-0.862, -1.321, -0.030); force (0.103, -0.199, -0.112)
C4: at (0.880, 0.309, -0.520); force (0.057, -1.432, -0.421)
B5: at (1.733, -0.920, -1.279); force (4.159, 12.580, 0.927)
O6: at (2.960, -0.355, -1.801); force (-1.665, -1.581, 0.503)
O7: at (1.405, -2.066, -1.388); force (-2.782, -9.227, -0.870)
C8: at (-0.965, 0.785, 1.155); force (-0.049, -0.041, 0.087)
C9: at (-1.948, 1.376, 0.186); force (0.032, -0.006, 0.023)
O10: at (-2.354, 0.843, -0.821); force (-0.021, -0.031, -0.024)
O11: at (-2.370, 2.587, 0.569); force (-0.028, 0.025, -0.021)
H12: at (1.412, -1.483, 1.256); force (0.032, 0.036, 0.032)
H13: at (0.132, -1.334, 2.251); force (0.008, 0.006, 0.008)
H14: at (-1.511, -0.884, -0.601); force (-0.036, 0.043, -0.029)
H15: at (0.272, 0.808, -1.281); force (0.013, -0.062, -0.013)
H16: at (1.508, 1.078, -0.068); force (0.197, -0.247, -0.113)
H17: at (3.399, -1.075, -2.261); force (0.352, 0.122, -0.170)
H18: at (0.522, -2.188, -1.008); force (-0.318, -0.316, 0.103)
H19: at (-1.550, 0.332, 1.960); force (-0.021, 0.026, 0.010)
H20: at (-0.368, 1.581, 1.595); force (-0.005, -0.020, -0.014)
H21: at (-3.022, 2.874, -0.086); force (0.024, -0.011, 0.023)

**CC(=O)N/C=C\C=C/[SiH3]**

Energy above the relaxed shape: 0.287 eV

C1: at (3.691, -1.135, 0.775); force (-0.285, -1.807, 0.877)
C2: at (2.701, -0.101, 1.181); force (-0.609, -1.397, -1.067)
O3: at (2.918, 0.695, 2.038); force (0.205, 1.358, 1.221)
N4: at (1.488, -0.206, 0.528); force (0.143, 1.008, 0.984)
C5: at (0.441, 0.662, 0.826); force (0.894, -1.433, -1.266)
C6: at (-0.717, 0.671, 0.192); force (-1.980, 0.225, -0.188)
C7: at (-1.145, -0.248, -0.849); force (-0.256, 0.784, 0.302)
C8: at (-2.346, -0.252, -1.441); force (-1.374, 0.392, 0.016)
Si9: at (-3.842, 0.866, -1.046); force (1.628, -0.401, 0.335)
H10: at (3.511, -1.586, -0.183); force (-0.241, -0.090, -0.496)
H11: at (4.658, -0.726, 0.776); force (1.211, 0.628, 0.034)
H12: at (3.709, -1.985, 1.522); force (-0.195, 1.020, -0.650)
H13: at (1.402, -0.853, -0.203); force (-0.111, -0.751, -0.792)
H14: at (0.696, 1.334, 1.561); force (0.350, 1.374, 1.568)
H15: at (-1.468, 1.389, 0.548); force (0.438, -0.271, -0.240)
H16: at (-0.465, -0.968, -1.210); force (0.978, -0.761, -0.242)
H17: at (-2.531, -0.998, -2.212); force (0.167, 0.034, 0.097)
H18: at (-4.569, 0.378, 0.117); force (-0.258, -0.187, 0.276)
H19: at (-4.684, 0.836, -2.203); force (-0.566, 0.140, -0.645)
H20: at (-3.350, 2.214, -0.712); force (-0.139, 0.136, -0.123)

**C#C/C=C(\C)[N+](=O)[O-]**

Energy above the relaxed shape: 0.386 eV

C1: at (2.519, 0.427, -1.529); force (-0.012, 0.002, 0.011)
C2: at (1.598, 0.650, -0.780); force (-0.007, 0.030, 0.014)
C3: at (0.531, 0.947, 0.107); force (-0.036, -0.020, 0.023)
C4: at (-0.459, 0.083, 0.360); force (0.148, -0.449, -0.324)
C5: at (-0.644, -1.281, -0.195); force (0.048, -0.017, -0.045)
N6: at (-1.499, 0.532, 1.302); force (-0.495, -6.792, -3.208)
O7: at (-2.411, -0.256, 1.514); force (-0.498, -0.859, -0.098)
O8: at (-1.410, 1.550, 1.770); force (0.802, 8.100, 3.661)
H9: at (3.327, 0.229, -2.187); force (0.015, -0.006, -0.013)
H10: at (0.517, 1.910, 0.597); force (0.024, 0.002, -0.015)
H11: at (0.179, -1.504, -0.868); force (0.000, -0.018, -0.012)
H12: at (-1.586, -1.352, -0.735); force (0.017, 0.003, 0.016)
H13: at (-0.671, -2.021, 0.604); force (-0.005, 0.021, -0.009)